# Bond strengths, calculated (isolated molecules, 298.15 K, some bonds left out, ±0.017 eV)

## CS[SiH2]C[SiH3]

bond  radicals formed                           bond dissociation enthalpy (eV)
C-S   methyl radical, [CH3] + [SiH3]C[SiH2][S]  3.202
S-Si  C[S] + [SiH2]C[SiH3]                      3.743
C-Si  CS[SiH2] + [CH2][SiH3]                    3.814
C-Si  [CH2][SiH2]SC + [SiH3]                    3.829
C-H   [CH2]S[SiH2]C[SiH3] + hydrogen atom, [H]  4.131
Si-H  CS[SiH]C[SiH3] + hydrogen atom, [H]       3.901
C-H   CS[SiH2][CH][SiH3] + hydrogen atom, [H]   4.286
Si-H  CS[SiH2]C[SiH2] + hydrogen atom, [H]      3.986

## C[SiH2]B(O)O

bond  radicals formed                        bond dissociation enthalpy (eV)
C-Si  methyl radical, [CH3] + OB(O)[SiH2]    3.672
B-Si  C[SiH2] + O[B]O                        3.759
B-O   C[SiH2][B]O + hydroxyl radical, [OH]   6.352
C-H   [CH2][SiH2]B(O)O + hydrogen atom, [H]  4.368
Si-H  C[SiH]B(O)O + hydrogen atom, [H]       3.847

## C[SiH2]Br

bond   radicals formed                     bond dissociation enthalpy (eV)
C-Si   methyl radical, [CH3] + [SiH2]Br    3.935
Br-Si  C[SiH2] + bromine atom, [Br]        4.180
C-H    [CH2][SiH2]Br + hydrogen atom, [H]  4.413
Si-H   C[SiH]Br + hydrogen atom, [H]       3.992